Computed positions (nm), molecules relaxed and distorted. Atoms in the order of the SMILES, hydrogens last

CC(=O)c1nccc(-c2ccc(F)cc2)n1

164.3 kJ/mol higher:
atom x y z
C1 -0.2386 0.3876 0.0102
C2 -0.2113 0.2557 0.0501
O3 -0.2681 0.1839 0.1326
C4 -0.0892 0.1888 -0.0181
N5 -0.0167 0.2582 -0.1000
C6 0.0796 0.1991 -0.1568
C7 0.1181 0.0712 -0.1255
C8 0.0403 -0.0022 -0.0322
C9 0.0634 -0.1365 0.0064
C10 0.0100 -0.1881 0.1183
C11 0.0349 -0.3135 0.1612
C12 0.1217 -0.4022 0.0852
F13 0.1482 -0.5235 0.1284
C14 0.1837 -0.3431 -0.0276
C15 0.1490 -0.2179 -0.0644
N16 -0.0607 0.0628 0.0251
H17 -0.1683 0.4726 0.0314
H18 -0.3331 0.4286 0.0702
H19 -0.2578 0.3870 -0.1043
H20 0.1435 0.2618 -0.2265
H21 0.2064 0.0272 -0.1758
H22 -0.0564 -0.1216 0.1727
H23 -0.0074 -0.3637 0.2578
H24 0.2491 -0.4171 -0.0779
H25 0.2003 -0.1855 -0.1512

Relaxed:
atom x y z
C1 -0.2454 0.3926 0.0083
C2 -0.2101 0.2538 0.0539
O3 -0.2709 0.1956 0.1404
C4 -0.0914 0.1874 -0.0137
N5 -0.0242 0.2613 -0.1021
C6 0.0816 0.2015 -0.1578
C7 0.1187 0.0719 -0.1273
C8 0.0399 0.0024 -0.0349
C9 0.0680 -0.1365 0.0067
C10 0.0065 -0.1869 0.1216
C11 0.0323 -0.3161 0.1648
C12 0.1194 -0.3944 0.0912
F13 0.1450 -0.5193 0.1325
C14 0.1810 -0.3485 -0.0238
C15 0.1548 -0.2187 -0.0655
N16 -0.0653 0.0621 0.0220
H17 -0.1622 0.4602 0.0273
H18 -0.3340 0.4253 0.0617
H19 -0.2624 0.3938 -0.0993
H20 0.1384 0.2604 -0.2286
H21 0.2061 0.0279 -0.1725
H22 -0.0614 -0.1231 0.1763
H23 -0.0138 -0.3562 0.2538
H24 0.2475 -0.4135 -0.0787
H25 0.2014 -0.1831 -0.1562

C=CCc1cccc(-c2cccs2)c1

Relaxed:
atom x y z
C1 0.0698 0.1846 -0.2785
C2 0.1955 0.1644 -0.2397
C3 0.2397 0.1255 -0.1010
C4 0.1271 0.1102 -0.0026
C5 0.0871 0.2174 0.0770
C6 -0.0189 0.2031 0.1658
C7 -0.0869 0.0825 0.1751
C8 -0.0486 -0.0261 0.0959
C9 -0.1194 -0.1543 0.1026
C10 -0.1346 -0.2478 0.0033
C11 -0.2100 -0.3609 0.0442
C12 -0.2510 -0.3519 0.1741
S13 -0.1979 -0.2065 0.2470
C14 0.0591 -0.0107 0.0082
H15 -0.0132 0.1739 -0.2099
H16 0.0474 0.2126 -0.3804
H17 0.2756 0.1763 -0.3119
H18 0.3102 0.2005 -0.0646
H19 0.2959 0.0319 -0.1073
H20 0.1394 0.3118 0.0696
H21 -0.0493 0.2866 0.2274
H22 -0.1708 0.0727 0.2428
H23 -0.0953 -0.2342 -0.0963
H24 -0.2332 -0.4445 -0.0199
H25 -0.3090 -0.4228 0.2307
H26 0.0913 -0.0950 -0.0517

26.8 kJ/mol higher:
atom x y z
C1 0.0681 0.1869 -0.2866
C2 0.1955 0.1644 -0.2397
C3 0.2397 0.1255 -0.1010
C4 0.1271 0.1102 -0.0026
C5 0.0871 0.2174 0.0770
C6 -0.0189 0.2031 0.1658
C7 -0.0869 0.0825 0.1751
C8 -0.0486 -0.0261 0.0959
C9 -0.1194 -0.1543 0.1026
C10 -0.1346 -0.2478 0.0033
C11 -0.2100 -0.3609 0.0442
C12 -0.2510 -0.3519 0.1741
S13 -0.1979 -0.2065 0.2470
C14 0.0591 -0.0107 0.0082
H15 -0.0132 0.1739 -0.2099
H16 0.0474 0.2126 -0.3804
H17 0.2756 0.1763 -0.3119
H18 0.3102 0.2005 -0.0646
H19 0.2959 0.0319 -0.1073
H20 0.1394 0.3118 0.0696
H21 -0.0493 0.2866 0.2274
H22 -0.1708 0.0727 0.2428
H23 -0.0953 -0.2342 -0.0963
H24 -0.2332 -0.4445 -0.0199
H25 -0.3090 -0.4228 0.2307
H26 0.0913 -0.0950 -0.0517

C#CC[C@H](C=C)O/C=C/SC

Relaxed:
atom x y z
C1 -0.1419 -0.1625 0.3767
C2 -0.0619 -0.0915 0.3214
C3 0.0331 -0.0056 0.2513
C4 0.0254 -0.0233 0.0995
C5 0.0598 -0.1634 0.0585
C6 0.1681 -0.1975 -0.0109
O7 0.1153 0.0735 0.0468
C8 0.0963 0.1147 -0.0807
C9 0.0091 0.0671 -0.1705
S10 0.0112 0.1306 -0.3339
C11 -0.1503 0.2111 -0.3395
H12 -0.2118 -0.2247 0.4269
H13 0.1348 -0.0278 0.2836
H14 0.0126 0.0989 0.2747
H15 -0.0762 0.0011 0.0669
H16 -0.0100 -0.2391 0.0923
H17 0.2383 -0.1230 -0.0456
H18 0.1880 -0.3008 -0.0351
H19 0.1641 0.1949 -0.1058
H20 -0.0567 -0.0160 -0.1491
H21 -0.2298 0.1393 -0.3209
H22 -0.1619 0.2516 -0.4398
H23 -0.1553 0.2919 -0.2669

323.0 kJ/mol higher:
atom x y z
C1 -0.1419 -0.1625 0.3767
C2 -0.0460 -0.0772 0.3103
C3 0.0331 -0.0056 0.2513
C4 0.0254 -0.0233 0.0995
C5 0.0598 -0.1634 0.0585
C6 0.1681 -0.1975 -0.0109
O7 0.1153 0.0735 0.0468
C8 0.0963 0.1147 -0.0807
C9 0.0091 0.0671 -0.1705
S10 0.0112 0.1306 -0.3339
C11 -0.1503 0.2111 -0.3395
H12 -0.2118 -0.2247 0.4269
H13 0.1348 -0.0278 0.2836
H14 0.0126 0.0989 0.2747
H15 -0.0762 0.0011 0.0669
H16 -0.0100 -0.2391 0.0923
H17 0.2383 -0.1230 -0.0456
H18 0.1880 -0.3008 -0.0351
H19 0.1641 0.1949 -0.1058
H20 -0.0567 -0.0160 -0.1491
H21 -0.2298 0.1393 -0.3209
H22 -0.1619 0.2516 -0.4398
H23 -0.1553 0.2919 -0.2669

C#CCSCC(C)C

Relaxed:
atom x y z
C1 -0.2969 0.1282 0.1170
C2 -0.2658 0.0284 0.0569
C3 -0.2235 -0.0905 -0.0157
S4 -0.0902 -0.1819 0.0671
C5 0.0303 -0.0493 0.0905
C6 0.0868 0.0132 -0.0367
C7 0.1617 -0.0882 -0.1218
C8 0.1775 0.1297 0.0016
H9 -0.3263 0.2154 0.1699
H10 -0.3058 -0.1613 -0.0234
H11 -0.1933 -0.0637 -0.1169
H12 0.1106 -0.0959 0.1479
H13 -0.0156 0.0270 0.1534
H14 0.0033 0.0536 -0.0949
H15 0.2471 -0.1279 -0.0666
H16 0.1994 -0.0419 -0.2129
H17 0.0978 -0.1720 -0.1494
H18 0.1236 0.2042 0.0602
H19 0.2173 0.1787 -0.0872
H20 0.2619 0.0944 0.0611

110.3 kJ/mol higher:
atom x y z
C1 -0.2918 0.1304 0.1235
C2 -0.2645 0.0325 0.0585
C3 -0.2302 -0.0851 -0.0164
S4 -0.0808 -0.1782 0.0676
C5 0.0238 -0.0507 0.0855
C6 0.0825 0.0162 -0.0364
C7 0.1559 -0.0851 -0.1231
C8 0.1786 0.1319 0.0013
H9 -0.3278 0.2191 0.1786
H10 -0.3005 -0.1551 -0.0160
H11 -0.1957 -0.0645 -0.1152
H12 0.1147 -0.0942 0.1499
H13 -0.0080 0.0279 0.1571
H14 -0.0030 0.0527 -0.0910
H15 0.2495 -0.1278 -0.0617
H16 0.2062 -0.0465 -0.2164
H17 0.0967 -0.1667 -0.1484
H18 0.1208 0.2089 0.0520
H19 0.2188 0.1805 -0.0889
H20 0.2566 0.0935 0.0601